# Bond dissociation enthalpies of c1cc2c([nH]1)C(CNc1ccc3c(c1)OCCC3)OCC2, computed (isolated molecules, 298.15 K, ±0.03 eV)

bond	radicals formed	bond dissociation enthalpy (eV)
C-C	[CH]1OCCc2cc[nH]c21 + [CH2]Nc1ccc2c(c1)OCCC2	2.954
C-N	[CH2]C1OCCc2cc[nH]c21 + [NH]c1ccc2c(c1)OCCC2	3.305
C-N	[NH]CC1OCCc2cc[nH]c21 + [c]1ccc2c(c1)OCCC2	4.305
C-H	[c]1cc2c([nH]1)C(CNc1ccc3c(c1)OCCC3)OCC2 + hydrogen atom, [H]	5.175
C-H	[c]1c[nH]c2c1CCOC2CNc1ccc2c(c1)OCCC2 + hydrogen atom, [H]	5.159
N-H	C1=CC2=C([N]1)C(CNc1ccc3c(c1)OCCC3)OCC2 + hydrogen atom, [H]	3.930
C-H	c1cc2c([nH]1)[C](CNc1ccc3c(c1)OCCC3)OCC2 + hydrogen atom, [H]	3.573
C-H	[CH](Nc1ccc2c(c1)OCCC2)C1OCCc2cc[nH]c21 + hydrogen atom, [H]	3.894
N-H	c1cc2c([nH]1)C(C[N]c1ccc3c(c1)OCCC3)OCC2 + hydrogen atom, [H]	3.708
C-H	[c]1cc2c(cc1NCC1OCCc3cc[nH]c31)OCCC2 + hydrogen atom, [H]	4.916
C-H	[c]1cc(NCC2OCCc3cc[nH]c32)cc2c1CCCO2 + hydrogen atom, [H]	4.866
C-H	[c]1c(NCC2OCCc3cc[nH]c32)ccc2c1OCCC2 + hydrogen atom, [H]	4.974
C-H	[CH]1CCc2ccc(NCC3OCCc4cc[nH]c43)cc2O1 + hydrogen atom, [H]	4.131
C-H	[CH]1COc2cc(NCC3OCCc4cc[nH]c43)ccc2C1 + hydrogen atom, [H]	4.327
C-H	[CH]1CCOc2cc(NCC3OCCc4cc[nH]c43)ccc21 + hydrogen atom, [H]	3.727
C-H	[CH]1Cc2cc[nH]c2C(CNc2ccc3c(c2)OCCC3)O1 + hydrogen atom, [H]	4.208
C-H	[CH]1COC(CNc2ccc3c(c2)OCCC3)c2[nH]ccc21 + hydrogen atom, [H]	3.869